Isomers of C4H6O3 (calculated, isolated molecules, 298.15 K, ±0.007 eV)

isomer       enthalpy above the lowest of these (eV)
O=C/C=C\COO  0.069
O=C/C=C/COO  0.000